Geometry and vibrations (calculated, gas phase, Å, at the energy minimum)

C/C=C\c1cccc(C(N)=O)c1, C10H11NO:

Frequencies (harmonic, cm-1): 45, 57, 97, 138, 164, 186, 250, 298, 368, 378, 409, 424, 469, 507, 521, 569, 621, 672, 699, 720, 736, 779, 826, 905, 934, 949, 957, 991, 997, 1016, 1062, 1094, 1103, 1120, 1136, 1190, 1226, 1267, 1315, 1345, 1375, 1408, 1448, 1472, 1494, 1500, 1519, 1622, 1631, 1654, 1698, 1757, 3035, 3097, 3131, 3145, 3165, 3177, 3187, 3204, 3218, 3599, 3732
Zero-point energy: 118.4 kcal/mol
Entropy at 298.15 K (vibrations below 60 cm^-1 counted as 60): 439.9 J/(mol K)
Rotational constants (GHz): 1.432, 0.667, 0.471

23
C10H11NO
C -2.46 -1.93 0.35
C -1.68 -2.43 -0.82
C -0.64 -1.83 -1.42
C 0.00 -0.57 -1.04
C 0.47 0.29 -2.05
C 1.07 1.50 -1.73
C 1.24 1.87 -0.40
C 0.81 1.01 0.61
C 0.98 1.32 2.07
N 1.91 2.27 2.38
O 0.30 0.78 2.92
C 0.19 -0.19 0.29
H -2.32 -0.86 0.51
H -3.52 -2.12 0.20
H -2.17 -2.44 1.27
H -2.02 -3.37 -1.25
H -0.24 -2.31 -2.31
H 0.34 0.01 -3.08
H 1.40 2.16 -2.52
H 1.68 2.83 -0.16
H 2.65 2.47 1.73
H 2.11 2.37 3.36
H -0.12 -0.84 1.10

CC(=O)OOCOc1ccccc1, C9H10O4:

Frequencies (harmonic, cm-1): 28, 42, 52, 71, 81, 137, 196, 267, 298, 358, 401, 418, 465, 509, 556, 592, 616, 630, 682, 702, 769, 795, 837, 860, 911, 916, 979, 998, 1011, 1018, 1023, 1046, 1066, 1100, 1104, 1164, 1172, 1195, 1218, 1259, 1319, 1343, 1358, 1402, 1428, 1483, 1486, 1488, 1494, 1534, 1641, 1651, 1856, 3058, 3069, 3142, 3149, 3182, 3185, 3193, 3205, 3212, 3230
Zero-point energy: 112.4 kcal/mol
Entropy at 298.15 K (vibrations below 60 cm^-1 counted as 60): 465.1 J/(mol K)
Rotational constants (GHz): 1.591, 0.477, 0.453

23
C9H10O4
C -1.71 2.16 -2.73
C -0.96 1.95 -1.44
O -1.41 1.64 -0.39
O 0.37 2.17 -1.69
O 1.15 1.92 -0.51
C 1.84 0.72 -0.74
O 1.03 -0.41 -0.80
C 0.58 -0.93 0.40
C 0.44 -0.19 1.56
C -0.01 -0.83 2.72
C -0.33 -2.18 2.70
C -0.20 -2.90 1.52
C 0.26 -2.29 0.37
H -1.67 1.23 -3.30
H -1.27 2.95 -3.32
H -2.75 2.39 -2.49
H 2.35 0.77 -1.70
H 2.54 0.67 0.10
H 0.63 0.87 1.57
H -0.13 -0.25 3.62
H -0.69 -2.66 3.60
H -0.46 -3.96 1.50
H 0.37 -2.83 -0.56

FC(F)(F)[C@@H]1CC[C@@H](c2ccncc2)C1, C11H12F3N:

Frequencies (harmonic, cm-1): 28, 40, 71, 79, 124, 182, 238, 264, 284, 298, 380, 385, 428, 491, 527, 552, 582, 622, 656, 670, 681, 760, 793, 825, 835, 875, 884, 941, 949, 956, 978, 992, 1004, 1010, 1020, 1091, 1100, 1107, 1114, 1128, 1185, 1205, 1211, 1231, 1244, 1266, 1270, 1291, 1306, 1313, 1327, 1346, 1351, 1359, 1407, 1427, 1449, 1494, 1500, 1514, 1534, 1609, 1648, 3036, 3047, 3068, 3069, 3092, 3110, 3122, 3128, 3170, 3171, 3188, 3191
Zero-point energy: 135.6 kcal/mol
Entropy at 298.15 K (vibrations below 60 cm^-1 counted as 60): 470.6 J/(mol K)
Rotational constants (GHz): 1.637, 0.267, 0.262

27
C11H12F3N
F 3.57 -1.04 1.70
C 2.72 -1.77 0.96
F 2.99 -3.06 1.22
F 3.03 -1.55 -0.32
C 1.29 -1.43 1.27
C 0.31 -2.34 0.48
C -0.75 -1.39 -0.06
C 0.04 -0.12 -0.37
C -0.80 1.09 -0.67
C -1.66 1.65 0.28
C -2.42 2.76 -0.06
N -2.40 3.34 -1.27
C -1.58 2.80 -2.17
C -0.78 1.69 -1.92
C 0.94 0.02 0.86
H 1.18 -1.57 2.34
H 0.84 -2.82 -0.34
H -0.10 -3.13 1.11
H -1.28 -1.79 -0.93
H -1.50 -1.17 0.71
H 0.67 -0.32 -1.24
H -1.74 1.23 1.27
H -3.09 3.20 0.67
H -1.57 3.28 -3.14
H -0.13 1.31 -2.71
H 1.82 0.63 0.67
H 0.39 0.49 1.67

FC(F)(F)[C@@H]1CC[C@H](c2ccncc2)C1, C11H12F3N:

Frequencies (harmonic, cm-1): 25, 38, 62, 116, 127, 190, 246, 261, 284, 296, 378, 386, 428, 497, 531, 552, 585, 621, 653, 677, 679, 761, 784, 826, 832, 880, 886, 938, 950, 956, 979, 991, 1004, 1010, 1036, 1087, 1091, 1095, 1109, 1133, 1197, 1207, 1219, 1226, 1243, 1258, 1264, 1297, 1302, 1313, 1322, 1349, 1354, 1359, 1406, 1426, 1449, 1495, 1500, 1514, 1533, 1609, 1648, 3029, 3055, 3065, 3073, 3095, 3112, 3123, 3128, 3169, 3170, 3187, 3189
Zero-point energy: 135.6 kcal/mol
Entropy at 298.15 K (vibrations below 60 cm^-1 counted as 60): 467.7 J/(mol K)
Rotational constants (GHz): 1.537, 0.289, 0.271

27
C11H12F3N
F -1.27 -1.17 4.03
C -0.93 -0.27 3.10
F -1.44 0.91 3.49
F 0.41 -0.15 3.14
C -1.42 -0.66 1.73
C -0.76 -1.96 1.24
C 0.26 -1.50 0.20
C -0.45 -0.34 -0.49
C 0.43 0.49 -1.38
C 0.22 0.56 -2.75
C 1.07 1.32 -3.54
N 2.11 2.02 -3.06
C 2.31 1.95 -1.74
C 1.51 1.21 -0.87
C -1.08 0.42 0.68
H -2.50 -0.78 1.84
H -1.51 -2.58 0.76
H -0.32 -2.54 2.05
H 1.17 -1.13 0.69
H 0.56 -2.29 -0.49
H -1.25 -0.76 -1.11
H -0.60 0.02 -3.21
H 0.92 1.38 -4.61
H 3.15 2.52 -1.36
H 1.74 1.21 0.18
H -0.35 1.12 1.09
H -1.95 1.00 0.39

N#Cc1nccnc1OC(F)(F)F, C6H2F3N3O:

Frequencies (harmonic, cm-1): 37, 68, 102, 130, 161, 229, 314, 347, 395, 436, 490, 516, 554, 573, 591, 629, 638, 714, 800, 802, 872, 880, 960, 992, 1098, 1168, 1198, 1230, 1264, 1284, 1295, 1336, 1447, 1489, 1590, 1619, 2290, 3199, 3216
Zero-point energy: 52.8 kcal/mol
Entropy at 298.15 K (vibrations below 60 cm^-1 counted as 60): 425.5 J/(mol K)
Rotational constants (GHz): 1.263, 0.655, 0.467

15
C6H2F3N3O
N -1.17 -3.41 0.34
C -0.48 -2.48 0.33
C 0.35 -1.30 0.31
N 1.63 -1.43 0.64
C 2.36 -0.32 0.61
C 1.82 0.91 0.26
N 0.53 1.04 -0.07
C -0.19 -0.05 -0.04
O -1.51 -0.04 -0.36
C -2.12 1.14 -0.70
F -3.38 0.84 -0.94
F -1.59 1.67 -1.79
F -2.07 2.03 0.28
H 3.41 -0.41 0.88
H 2.42 1.81 0.24